# Stool cut from zinc sulfide, Zn11S11, computed

Root-mean-square spreads of the atoms along three axes (Å): as cut 3.3 × 2.6 × 1.9, relaxed 3.4 × 1.9 × 1.2

Energy released: 18.6 eV, ±2%